Reaction thermochemistry (computed, gas phase, 298.15 K, ±2 kJ/mol)

reaction: type; ΔH (kJ/mol)
- O=C=NCCl + O ⇌ O=C=NCO + Cl: exchange of chlorine for hydroxyl; 10
- O=C=NCCl + ClCl ⇌ O=C=NC(Cl)Cl + Cl: chlorination of a saturated carbon; -107
- O=C=NCOC(F)(F)F + ClCl ⇌ O=C=NC(Cl)OC(F)(F)F + Cl: chlorination of a saturated carbon; -111